## Electron affinities of radicals (computed, gas phase, 298.15 K, machine-learned potential, ±0.5 kcal/mol)

radical: anion, electron affinity (kcal/mol)
- [NH]c1cccc(CO)c1: [NH-]c1cccc(CO)c1, 41.8
- [NH]c1cccc(C=O)c1: [NH-]c1cccc(C=O)c1, 47.9
- Nc1cccc(C[O])c1: Nc1cccc(C[O-])c1, 48.5
- N#Cc1cccc([NH])c1: N#Cc1cccc([NH-])c1, 52.7
- [O]c1cccc(C=O)c1: O=Cc1cccc([O-])c1, 63.1
- N#Cc1cccc([O])c1: N#Cc1cccc([O-])c1, 68.4